Reaction thermochemistry, computed (isolated molecules, 298.15 K, machine-learned potential, ±2 kJ/mol)

reaction                        type                                  ΔH (kJ/mol)  ΔG (kJ/mol)
ClCC#CCCl + C = CC#CCCl + CCl   exchange of groups with methane       -3.0         -11.5
ClCC#CCCl + C = C#CCCl + CCCl   exchange of groups with methane       9.2          2.3
ClCC#CCCl + [H][H] = ClCC=CCCl  hydrogenation of the C#C bond to C=C  -188.2       -150.9
ClCC#CCCl + O = OCC#CCCl + Cl   exchange of chlorine for hydroxyl     18.7         18.4